**Computed bond strengths (isolated molecules, 298.15 K, from a machine-learned potential, ±2 kJ/mol)**

**O=C(CCc1ccccc1)NCc1ccccc1**

{"bond": "C-C", "radicals_formed": "O=[C]NCc1ccccc1 + [CH2]Cc1ccccc1", "bond_dissociation_enthalpy_kj_per_mol": 382.4}
{"bond": "C-C", "radicals_formed": "[CH2]C(=O)NCc1ccccc1 + [CH2]c1ccccc1 (benzyl radical)", "bond_dissociation_enthalpy_kj_per_mol": 322.7}
{"bond": "C-C", "radicals_formed": "[CH2]CC(=O)NCc1ccccc1 + [c]1ccccc1 (phenyl radical)", "bond_dissociation_enthalpy_kj_per_mol": 441.4}
{"bond": "C-N", "radicals_formed": "O=[C]CCc1ccccc1 + [NH]Cc1ccccc1", "bond_dissociation_enthalpy_kj_per_mol": 417.2}
{"bond": "C-N", "radicals_formed": "[NH]C(=O)CCc1ccccc1 + [CH2]c1ccccc1 (benzyl radical)", "bond_dissociation_enthalpy_kj_per_mol": 360.3}
{"bond": "C-C", "radicals_formed": "[CH2]NC(=O)CCc1ccccc1 + [c]1ccccc1 (phenyl radical)", "bond_dissociation_enthalpy_kj_per_mol": 410.0}
{"bond": "C-H", "radicals_formed": "O=C([CH]Cc1ccccc1)NCc1ccccc1 + [H] (hydrogen atom)", "bond_dissociation_enthalpy_kj_per_mol": 405.0}
{"bond": "C-H", "radicals_formed": "O=C(C[CH]c1ccccc1)NCc1ccccc1 + [H] (hydrogen atom)", "bond_dissociation_enthalpy_kj_per_mol": 369.3}
{"bond": "C-H", "radicals_formed": "O=C(CCc1[c]cccc1)NCc1ccccc1 + [H] (hydrogen atom)", "bond_dissociation_enthalpy_kj_per_mol": 470.0}
{"bond": "C-H", "radicals_formed": "O=C(CCc1c[c]ccc1)NCc1ccccc1 + [H] (hydrogen atom)", "bond_dissociation_enthalpy_kj_per_mol": 471.6}
{"bond": "C-H", "radicals_formed": "O=C(CCc1cc[c]cc1)NCc1ccccc1 + [H] (hydrogen atom)", "bond_dissociation_enthalpy_kj_per_mol": 471.9}
{"bond": "N-H", "radicals_formed": "O=C(CCc1ccccc1)[N]Cc1ccccc1 + [H] (hydrogen atom)", "bond_dissociation_enthalpy_kj_per_mol": 459.1}
{"bond": "C-H", "radicals_formed": "O=C(CCc1ccccc1)N[CH]c1ccccc1 + [H] (hydrogen atom)", "bond_dissociation_enthalpy_kj_per_mol": 348.4}
{"bond": "C-H", "radicals_formed": "O=C(CCc1ccccc1)NCc1[c]cccc1 + [H] (hydrogen atom)", "bond_dissociation_enthalpy_kj_per_mol": 470.1}
{"bond": "C-H", "radicals_formed": "O=C(CCc1ccccc1)NCc1c[c]ccc1 + [H] (hydrogen atom)", "bond_dissociation_enthalpy_kj_per_mol": 470.5}
{"bond": "C-H", "radicals_formed": "O=C(CCc1ccccc1)NCc1cc[c]cc1 + [H] (hydrogen atom)", "bond_dissociation_enthalpy_kj_per_mol": 471.4}

**CC(C)CC(O)CC#N**

{"bond": "C-C", "radicals_formed": "[CH3] (methyl radical) + C[CH]CC(O)CC#N", "bond_dissociation_enthalpy_kj_per_mol": 369.8}
{"bond": "C-C", "radicals_formed": "C[CH]C (isopropyl radical) + [CH2]C(O)CC#N", "bond_dissociation_enthalpy_kj_per_mol": 372.5}
{"bond": "C-C", "radicals_formed": "[CH2]C(C)C + N#CC[CH]O", "bond_dissociation_enthalpy_kj_per_mol": 369.8}
{"bond": "C-O", "radicals_formed": "CC(C)C[CH]CC#N + [OH] (hydroxyl radical)", "bond_dissociation_enthalpy_kj_per_mol": 403.9}
{"bond": "C-C", "radicals_formed": "CC(C)C[CH]O + [CH2]C#N", "bond_dissociation_enthalpy_kj_per_mol": 339.0}
{"bond": "C-C", "radicals_formed": "[CH2]C(O)CC(C)C + [C]#N", "bond_dissociation_enthalpy_kj_per_mol": 511.7}
{"bond": "C-H", "radicals_formed": "[CH2]C(C)CC(O)CC#N + [H] (hydrogen atom)", "bond_dissociation_enthalpy_kj_per_mol": 425.6}
{"bond": "C-H", "radicals_formed": "C[C](C)CC(O)CC#N + [H] (hydrogen atom)", "bond_dissociation_enthalpy_kj_per_mol": 404.8}
{"bond": "C-H", "radicals_formed": "CC(C)[CH]C(O)CC#N + [H] (hydrogen atom)", "bond_dissociation_enthalpy_kj_per_mol": 421.2}
{"bond": "C-H", "radicals_formed": "CC(C)C[C](O)CC#N + [H] (hydrogen atom)", "bond_dissociation_enthalpy_kj_per_mol": 397.3}
{"bond": "O-H", "radicals_formed": "CC(C)CC([O])CC#N + [H] (hydrogen atom)", "bond_dissociation_enthalpy_kj_per_mol": 448.3}
{"bond": "C-H", "radicals_formed": "CC(C)CC(O)[CH]C#N + [H] (hydrogen atom)", "bond_dissociation_enthalpy_kj_per_mol": 398.0}

**C=CCCCCCC(F)(F)F**

{"bond": "C-C", "radicals_formed": "[CH]=C (vinyl radical) + [CH2]CCCCC(F)(F)F", "bond_dissociation_enthalpy_kj_per_mol": 419.8}
{"bond": "C-C", "radicals_formed": "[CH2]C=C (allyl radical) + [CH2]CCCC(F)(F)F", "bond_dissociation_enthalpy_kj_per_mol": 312.2}
{"bond": "C-C", "radicals_formed": "[CH2]CC=C + [CH2]CCC(F)(F)F", "bond_dissociation_enthalpy_kj_per_mol": 374.9}
{"bond": "C-C", "radicals_formed": "[CH2]CCC=C + [CH2]CC(F)(F)F", "bond_dissociation_enthalpy_kj_per_mol": 377.6}
{"bond": "C-C", "radicals_formed": "[CH2]CCCC=C + [CH2]C(F)(F)F", "bond_dissociation_enthalpy_kj_per_mol": 389.9}
{"bond": "C-C", "radicals_formed": "[CH2]CCCCC=C + F[C](F)F", "bond_dissociation_enthalpy_kj_per_mol": 426.5}
{"bond": "C-F", "radicals_formed": "C=CCCCCC[C](F)F + [F] (fluorine atom)", "bond_dissociation_enthalpy_kj_per_mol": 535.3}
{"bond": "C-H", "radicals_formed": "[CH]=CCCCCCC(F)(F)F + [H] (hydrogen atom)", "bond_dissociation_enthalpy_kj_per_mol": 465.1}
{"bond": "C-H", "radicals_formed": "C=[C]CCCCCC(F)(F)F + [H] (hydrogen atom)", "bond_dissociation_enthalpy_kj_per_mol": 450.8}
{"bond": "C-H", "radicals_formed": "C=C[CH]CCCCC(F)(F)F + [H] (hydrogen atom)", "bond_dissociation_enthalpy_kj_per_mol": 357.6}
{"bond": "C-H", "radicals_formed": "C=CC[CH]CCCC(F)(F)F + [H] (hydrogen atom)", "bond_dissociation_enthalpy_kj_per_mol": 415.6}
{"bond": "C-H", "radicals_formed": "C=CCC[CH]CCC(F)(F)F + [H] (hydrogen atom)", "bond_dissociation_enthalpy_kj_per_mol": 416.0}
{"bond": "C-H", "radicals_formed": "C=CCCC[CH]CC(F)(F)F + [H] (hydrogen atom)", "bond_dissociation_enthalpy_kj_per_mol": 415.1}
{"bond": "C-H", "radicals_formed": "C=CCCCC[CH]C(F)(F)F + [H] (hydrogen atom)", "bond_dissociation_enthalpy_kj_per_mol": 426.9}

**C[Si](C)(C)CC=N**

{"bond": "C-Si", "radicals_formed": "[CH3] (methyl radical) + C[Si](C)CC=N", "bond_dissociation_enthalpy_kj_per_mol": 387.9}
{"bond": "C-Si", "radicals_formed": "C[Si](C)C + [CH2]C=N", "bond_dissociation_enthalpy_kj_per_mol": 343.9}
{"bond": "C-C", "radicals_formed": "[CH2][Si](C)(C)C + [CH]=N", "bond_dissociation_enthalpy_kj_per_mol": 371.3}
{"bond": "C-H", "radicals_formed": "[CH2][Si](C)(C)CC=N + [H] (hydrogen atom)", "bond_dissociation_enthalpy_kj_per_mol": 423.4}
{"bond": "C-H", "radicals_formed": "C[Si](C)(C)[CH]C=N + [H] (hydrogen atom)", "bond_dissociation_enthalpy_kj_per_mol": 381.7}
{"bond": "C-H", "radicals_formed": "C[Si](C)(C)C[C]=N + [H] (hydrogen atom)", "bond_dissociation_enthalpy_kj_per_mol": 396.2}
{"bond": "N-H", "radicals_formed": "C[Si](C)(C)CC=[N] + [H] (hydrogen atom)", "bond_dissociation_enthalpy_kj_per_mol": 375.7}